Enthalpies of isomers of C9H7NO2 (calculated, gas phase, 298.15 K, from a machine-learned potential, ±0.9 kJ/mol)

isomer: enthalpy above the lowest of these (kJ/mol)
C#C/C=N\C(=O)Cc1ccco1: 0.4
C#C/C=N/C(=O)Cc1ccco1: 0.0